Computed proton affinities of CSCNC(=O)c1cccc(C(C)=O)c1 (gas phase, 298.15 K, from a machine-learned potential, ±3 kJ/mol)

ion formed: atom | proton affinity (kJ/mol)
- CSCNC(=[OH+])c1cccc(C(C)=O)c1: O | 897
- CSCNC(=O)c1cccc(C(C)=[OH+])c1: O | 852
- C[SH+]CNC(=O)c1cccc(C(C)=O)c1: S | 851